Computed electron affinities of radicals (gas phase, 298.15 K, ±0.4 kcal/mol):

radical: anion, electron affinity (kcal/mol)
- COC(C[O])CC(F)F: COC(C[O-])CC(F)F, 54.3
- [CH2]C(=O)ON=C[SiH3]: [CH2-]C(=O)ON=C[SiH3], 49.7
- [O]c1cnc(S)nc1: [O-]c1cnc(S)nc1, 65.6
- Oc1cnc([S])nc1: Oc1cnc([S-])nc1, 61.5
- [O]NC1(F)CNCO1: [O-]NC1(F)CNCO1, 28.9
- N#C[C]1CC(=O)N1: N#C[C-]1CC(=O)N1, 38.5
- N#CC1[CH]C(=O)N1: N#CC1[CH-]C(=O)N1, 57.8
- N#CC1CC(=O)[N]1: N#CC1CC(=O)[N-]1, 82.3
- [C]#CN(F)C(=O)O: [C-]#CN(F)C(=O)O, 85.2
- C#CN(F)C([O])=O: C#CN(F)C(=O)[O-], 102.8
- Cc1ncnnc1[NH]: Cc1ncnnc1[NH-], 60.5
- Fc1ccnc([S])n1: Fc1ccnc([S-])n1, 69.9